Enthalpies of isomers of C12H15ClF2N2O3S (calculated, isolated molecules, 298.15 K, ±0.3 kcal/mol)

| isomer | enthalpy above the lowest of these (kcal/mol) |
| --- | --- |
| C#CN1[C@@H]2CCC[C@@](Cl)(S(=O)(=O)NC3COC3)[C@@]21C(F)F | 3.4 |
| C#CN1[C@@H]2CCC[C@](Cl)(S(=O)(=O)NC3COC3)[C@@]21C(F)F | 0.0 |